**Calculated bond dissociation enthalpies of NC(=O)CN=CCCO (gas phase, 298.15 K, machine-learned potential, ±0.02 eV)**

bond	radicals formed	bond dissociation enthalpy (eV)
C-N	[CH2]C(N)=O + [N]=CCCO	3.221
C-C	N[C]=O + [CH2]N=CCCO	3.341
C-C	[CH2]C=NCC(N)=O + [CH2]O	3.364
C-H	NC(=O)[CH]N=CCCO + [H]	3.742
C-H	NC(=O)CN=C[CH]CO + [H]	3.868
C-C	[CH]=NCC(N)=O + [CH2]CO	4.083
C-H	NC(=O)CN=CC[CH]O + [H]	4.137
C-O	[CH2]CC=NCC(N)=O + [OH]	4.182
C-H	NC(=O)CN=[C]CCO + [H]	4.265
C-N	[NH2] + O=[C]CN=CCCO	4.404
O-H	NC(=O)CN=CCC[O] + [H]	4.636
N-H	[NH]C(=O)CN=CCCO + [H]	5.001